Deprotonation enthalpies (calculated, isolated molecules, 298.15 K, ±0.5 kcal/mol):

CC(C)(C)CC(=O)OCCl

| ion formed | atom | deprotonation enthalpy (kcal/mol) |
| --- | --- | --- |
| CC(C)(C)[CH-]C(=O)OCCl | C | 362.1 |

CC(C)(C)CC(=O)OCN

| ion formed | atom | deprotonation enthalpy (kcal/mol) |
| --- | --- | --- |
| CC(C)(C)[CH-]C(=O)OCN | C | 368.3 |

CC(C)(C)CC(=O)OC[N+](=O)[O-]

| ion formed | atom | deprotonation enthalpy (kcal/mol) |
| --- | --- | --- |
| CC(C)(C)CC(=O)O[CH-][N+](=O)[O-] | C | 350.1 |
| CC(C)(C)[CH-]C(=O)OC[N+](=O)[O-] | C | 354.0 |